Geometry (calculated, gas phase, Å, at the energy minimum):

31
C13H11N3O4
C -2.4850 2.4598 4.6446
O -0.2332 -3.1903 -0.4499
N -1.9090 1.6723 3.7375
C -0.4015 -0.8923 -0.0525
C -1.6834 2.2109 2.5427
C 1.4867 -0.3524 -2.0209
H -1.8367 3.9552 1.2705
C -2.8340 3.7706 4.3605
C -0.6342 1.5904 0.3778
H 1.1549 1.7185 -1.5450
C 1.1340 -1.6809 -1.7481
O 2.6323 -2.4333 -3.3930
C 0.1744 -1.9521 -0.7588
O -0.6913 2.6870 -0.1434
C 1.7330 -2.8047 -2.4855
C 3.2288 -3.5130 -4.1262
H 2.2218 -0.1590 -2.7872
N -1.0874 1.3269 1.6432
O 1.4413 -3.9744 -2.2941
H -2.6700 2.0273 5.6183
N -2.6077 4.3088 3.1601
H 3.7442 -4.1867 -3.4477
H 3.9267 -3.0429 -4.8080
H 0.2536 -3.8074 -1.0306
H 2.4663 -4.0628 -4.6702
H -0.9012 0.4218 2.0431
H -1.1588 -1.1387 0.6790
H -3.3020 4.3987 5.1051
C 0.9052 0.6907 -1.3314
C -2.0317 3.5372 2.2435
C -0.0360 0.4148 -0.3333

Structure: COC(=O)c1ccc(C(=O)Nc2cnccn2)cc1O

37
C17H13NO5S
O 0.4061 4.5363 -3.0837
C -0.6628 -1.1169 -0.0663
C 0.0034 -4.3009 3.7081
N 2.5524 -5.7638 5.8514
C 1.2012 -3.7698 3.2470
H -2.4324 -0.2547 -1.7122
C -1.2175 -3.7806 3.2826
H 2.0855 -2.2648 1.9842
O 1.6063 0.6894 -0.0021
C 0.5280 2.1980 -1.5388
O -1.6152 3.9508 -3.8616
O -1.3138 -2.0574 -0.4352
C 1.1713 -2.7047 2.3547
H -0.7678 5.1747 -5.3081
H -2.4897 1.8428 -3.0577
C -0.5441 0.1546 -0.8316
H -2.1455 -4.1931 3.6546
C -1.6096 5.1651 -4.6212
C -0.5171 3.7601 -3.1195
C -0.0448 -2.1944 1.9322
H 2.4279 2.5570 0.3885
C -0.5678 2.4869 -2.3472
H 1.3457 2.9006 -1.5306
C 2.7155 1.5736 0.0160
H -2.1841 -2.3134 2.0481
H 3.4348 1.1250 0.6919
O -0.0003 -1.0748 1.1143
C 1.4725 -5.7137 5.4253
H -1.5393 6.0228 -3.9579
C -1.6164 0.4521 -1.6700
C 0.5548 1.0342 -0.7743
H -2.5486 5.1724 -5.1618
C -1.2450 -2.7228 2.3856
H 3.1557 1.6727 -0.9768
S -0.0992 -5.6858 4.8176
H 2.1476 -4.1723 3.5782
C -1.6478 1.6150 -2.4239

Structure: COC(=O)c1ccc(C(=O)Oc2ccc(SC#N)cc2)c(OC)c1